Calculated deprotonation enthalpies (isolated molecules, 298.15 K, ±1.9 kJ/mol)

CSCC=NCCN:

ion formed,atom,deprotonation enthalpy (kJ/mol)
CSCC=NCC[NH-],N,1624.1

CSCC=NCCO:

ion formed,atom,deprotonation enthalpy (kJ/mol)
CSCC=NCC[O-],O,1528.4